**Calculated geometry and vibrations (isolated molecules, Å, at the energy minimum)**

CCO[C@H]1C[C@@H](CCCCOc2cc(NC)nn2C(C)=O)OCO1, C16H27N3O5:

Vibrational wavenumbers, cm⁻¹: 5, 9, 14, 26, 43, 52, 66, 76, 78, 98, 108, 120, 137, 143, 144, 175, 179, 207, 224, 240, 251, 252, 256, 300, 316, 326, 346, 374, 405, 425, 432, 440, 476, 502, 520, 541, 552, 558, 568, 574, 662, 669, 697, 698, 736, 749, 754, 820, 826, 856, 876, 908, 923, 925, 964, 976, 1006, 1011, 1038, 1048, 1061, 1065, 1085, 1092, 1095, 1098, 1115, 1121, 1136, 1145, 1152, 1164, 1170, 1176, 1185, 1190, 1209, 1224, 1225, 1242, 1249, 1257, 1291, 1303, 1308, 1311, 1327, 1334, 1344, 1373, 1380, 1389, 1394, 1398, 1408, 1411, 1415, 1418, 1428, 1444, 1450, 1453, 1461, 1471, 1474, 1478, 1485, 1492, 1492, 1495, 1509, 1509, 1520, 1522, 1525, 1534, 1566, 1593, 1649, 1782, 2920, 2954, 2964, 2994, 3023, 3026, 3029, 3033, 3040, 3044, 3049, 3052, 3068, 3070, 3076, 3093, 3098, 3109, 3109, 3132, 3140, 3145, 3150, 3156, 3178, 3273, 3625
Zero-point energy: 1147.5 kJ/mol
Entropy at 298.15 K (vibrations below 60 cm^-1 counted as 60): 719.9 J/(mol K)
Rotational constants (GHz): 0.430, 0.083, 0.081

51
C16H27N3O5
H -4.1827 -2.3728 0.6860
H -4.8047 -0.6983 0.6366
H -4.7823 -1.5551 2.1596
O 2.2551 0.1685 -4.2653
N -4.3716 2.9801 3.5885
C -1.6558 0.9482 2.5862
H -6.1435 2.3705 2.6882
H -5.9451 1.7571 4.3282
C -2.0719 2.1002 3.1932
H 1.0231 -0.7341 0.8264
C 2.3356 -0.9930 -3.4753
C -2.8517 -0.9468 1.4680
C 3.1948 -3.1422 -3.8605
O -0.4548 0.4413 2.3488
N -3.9279 0.9199 2.5628
H 0.6223 1.5572 3.7172
H 1.2185 1.8786 -4.4381
O -1.8587 -1.5168 1.0824
H -6.3291 3.4740 4.0563
H 2.0358 -0.2643 3.0357
C 2.5957 -0.6112 -2.0280
N -2.7730 0.2460 2.1961
H -1.4676 2.8875 3.6047
C -5.7741 2.6196 3.6794
H 2.7461 1.5527 -0.2485
H 1.0128 1.7014 -0.0034
C 1.5444 0.3887 -1.5653
C 1.2442 1.0136 -3.7850
C -3.4966 2.0193 3.1414
C 4.3724 -3.8320 -4.5030
H 0.5440 2.2197 2.0742
H 4.2654 -4.9126 -4.4223
H 2.5741 -1.5043 -1.4019
H -4.0174 3.5128 4.3636
H 2.2560 -3.4499 -4.3335
C 1.8129 0.9856 -0.2005
H 3.1338 -3.3996 -2.7977
O 1.4950 1.4727 -2.4903
H 2.7520 1.2174 2.4193
H 3.5876 -0.1594 -1.9744
O 3.3696 -1.7452 -4.0234
H 0.2824 0.4791 -3.8050
H 1.3831 -1.5444 -3.5584
C -4.2510 -1.4309 1.2191
C 0.6453 1.3005 2.6556
H 0.5608 -0.1042 -1.5537
H 2.7776 -0.6707 0.7765
H 4.4360 -3.5630 -5.5551
C 1.8805 -0.0625 0.9026
H 5.2979 -3.5350 -4.0147
C 1.9048 0.5365 2.3067

C=CCC(=O)[C@H](O)c1ccco1, C9H10O3:

Vibrational wavenumbers, cm⁻¹: 38, 51, 72, 106, 116, 192, 225, 258, 338, 367, 401, 455, 502, 573, 582, 608, 665, 708, 745, 805, 826, 882, 896, 908, 924, 940, 953, 970, 1020, 1024, 1072, 1100, 1141, 1168, 1189, 1220, 1239, 1255, 1287, 1319, 1326, 1360, 1426, 1438, 1455, 1476, 1545, 1640, 1690, 1769, 2995, 3055, 3121, 3150, 3169, 3244, 3262, 3279, 3293, 3691
Zero-point energy: 457.7 kJ/mol
Entropy at 298.15 K (vibrations below 60 cm^-1 counted as 60): 444.0 J/(mol K)
Rotational constants (GHz): 1.216, 0.935, 0.622

22
C9H10O3
C -1.1141 -1.0220 -1.1063
C -0.8194 0.6594 0.6981
C 0.1333 -1.8201 -0.8163
O -0.0237 0.1318 1.6686
O -2.8871 0.4434 -0.4476
H 3.2102 -0.1804 -0.8490
H -1.0315 2.6236 -0.1890
H 1.0033 3.2328 1.5632
C 0.7913 1.1390 2.0919
O -1.5814 -0.9336 -2.2205
H 0.2088 -2.0478 0.2456
C 1.3417 -1.0473 -1.2694
H 2.3741 -1.0276 0.5663
H -2.9363 0.2219 -1.3891
C -1.7907 -0.2685 0.0413
H -2.1022 -1.0187 0.7795
C -0.5359 1.9699 0.5050
H 0.0512 -2.7488 -1.3828
C 2.3628 -0.7355 -0.4748
H 1.4834 0.8851 2.8729
C 0.5202 2.2829 1.4205
H 1.3423 -0.7397 -2.3082

COC(=O)[C@@H]1CC[C@H](SC)CC1, C9H16O2S:

Vibrational wavenumbers, cm⁻¹: 28, 49, 64, 126, 151, 157, 172, 187, 210, 256, 304, 321, 354, 389, 409, 429, 498, 563, 616, 738, 762, 800, 809, 853, 874, 916, 928, 951, 973, 983, 1024, 1039, 1064, 1094, 1108, 1116, 1178, 1186, 1204, 1211, 1219, 1246, 1276, 1303, 1328, 1338, 1356, 1368, 1371, 1380, 1397, 1406, 1476, 1478, 1481, 1493, 1494, 1496, 1498, 1507, 1509, 1787, 3006, 3020, 3030, 3036, 3043, 3045, 3051, 3063, 3085, 3098, 3106, 3112, 3130, 3144, 3145, 3178
Zero-point energy: 637.6 kJ/mol
Entropy at 298.15 K (vibrations below 60 cm^-1 counted as 60): 477.0 J/(mol K)
Rotational constants (GHz): 1.581, 0.423, 0.413

28
C9H16O2S
H -0.1749 1.2860 -2.1622
H 2.3283 -0.9774 0.4875
O -2.5060 -0.2840 0.6438
C 1.8220 0.0979 -3.7241
H 2.4613 0.9563 -3.5250
H 1.9834 0.9704 -0.9860
H -0.6940 1.6077 2.0759
S 1.7751 -1.0021 -2.2997
C -0.4857 0.8993 1.2685
H 1.6198 1.1558 1.5427
C 1.2549 0.1524 -1.0039
C -1.5661 -0.1572 1.3873
H -3.3632 -1.4640 2.7816
H -2.1045 -2.4730 3.5507
H 2.2478 -0.4728 -4.5458
H -2.4296 -2.6017 1.7985
C 0.9164 0.3217 1.4804
C -0.1421 0.7179 -1.2322
O -1.3791 -0.9395 2.4645
H 0.0751 2.4954 -0.0313
C -2.3913 -1.9337 2.6553
C 1.3214 -0.5905 0.3270
H 0.9641 -0.2167 2.4245
H 0.8277 0.4325 -4.0090
H -0.8435 -0.1117 -1.3356
H -1.5920 1.9679 -0.2431
C -0.5749 1.6177 -0.0751
H 0.6499 -1.4545 0.2848

c1ccc2c(O[C@H]3CC[C@]45CC[C@H]4CCC[C@H]35)ccnc2c1, C20H23NO:

Vibrational wavenumbers, cm⁻¹: 21, 42, 47, 75, 119, 146, 161, 180, 203, 207, 230, 276, 294, 310, 344, 378, 405, 436, 447, 466, 477, 486, 518, 520, 548, 604, 607, 622, 646, 663, 710, 751, 759, 778, 780, 798, 822, 827, 836, 849, 868, 886, 889, 894, 907, 933, 948, 953, 970, 973, 982, 986, 1002, 1007, 1030, 1036, 1056, 1072, 1081, 1089, 1100, 1121, 1126, 1135, 1155, 1162, 1173, 1181, 1199, 1217, 1231, 1236, 1241, 1256, 1266, 1274, 1275, 1280, 1294, 1303, 1310, 1323, 1327, 1342, 1355, 1364, 1376, 1378, 1384, 1396, 1400, 1410, 1429, 1460, 1482, 1484, 1486, 1493, 1500, 1502, 1505, 1508, 1547, 1618, 1635, 1666, 3011, 3013, 3027, 3037, 3045, 3047, 3047, 3051, 3061, 3061, 3066, 3072, 3082, 3090, 3108, 3122, 3123, 3156, 3184, 3197, 3210, 3215, 3220
Zero-point energy: 1023.4 kJ/mol
Entropy at 298.15 K (vibrations below 60 cm^-1 counted as 60): 552.1 J/(mol K)
Rotational constants (GHz): 0.585, 0.179, 0.168

45
C20H23NO
H -2.9244 -1.1173 1.6617
C -0.4500 3.1291 -1.4826
H -0.9037 -4.5150 0.6784
H 1.2427 -2.9202 -2.4856
C 0.6756 -3.3763 1.5605
H 0.8151 -0.7437 0.7548
H -2.8286 -2.3390 -0.3445
C 0.0401 -4.0635 0.3563
H -0.5476 -1.1755 -2.5638
H -1.1104 0.3335 2.2692
H -3.2246 0.2913 0.6531
C -0.1839 4.1393 -2.3720
H -0.9227 -3.5513 -1.5003
C 1.5135 3.7700 -0.1674
C -0.2356 -3.0977 -0.7813
H -1.1820 -2.5258 2.2131
C -0.1674 -2.1814 1.9884
C 0.9256 -2.4423 -1.5612
C -2.2689 -1.4042 -0.4000
C 0.3929 2.9296 -0.3647
H 0.7732 -4.0863 2.3824
H 0.5543 -0.1983 -1.5692
H 1.7982 -2.2850 -0.9270
O -0.9308 1.1430 0.3733
C 1.7606 4.8037 -1.1011
C 1.0349 1.7691 1.6440
H 0.2272 -1.7388 2.9065
H 0.6719 -4.8805 0.0000
H 2.6190 5.4373 -0.9315
H -0.8291 4.2913 -3.2255
H -2.5820 -0.8987 -1.3133
C 0.0632 -1.1662 -1.6603
H 1.1271 5.7783 -2.8837
C 2.1196 2.6697 1.7322
C 0.9299 4.9842 -2.1776
C -0.7542 -1.6730 -0.4448
H 0.9222 1.0059 2.3978
C 0.1595 1.9006 0.5924
C -1.1617 0.0111 1.2266
N 2.3761 3.6363 0.8839
H -1.2988 2.4758 -1.6193
C -2.5296 -0.5253 0.8368
C -0.2004 -1.1248 0.8866
H 2.8086 2.5670 2.5626
H 1.6854 -3.0356 1.3158

CN(C)c1cccc2c(CCO)nccc12, C13H16N2O:

Vibrational wavenumbers, cm⁻¹: 37, 74, 96, 126, 151, 172, 191, 208, 240, 254, 287, 315, 330, 351, 391, 442, 468, 489, 509, 527, 554, 597, 605, 621, 662, 702, 764, 806, 826, 834, 855, 875, 894, 914, 953, 986, 988, 990, 1072, 1077, 1086, 1098, 1111, 1123, 1153, 1178, 1183, 1203, 1220, 1227, 1249, 1259, 1280, 1334, 1347, 1381, 1397, 1404, 1425, 1444, 1448, 1452, 1466, 1475, 1492, 1498, 1506, 1509, 1512, 1530, 1538, 1614, 1633, 1660, 2964, 2974, 3019, 3027, 3070, 3084, 3086, 3098, 3135, 3149, 3186, 3189, 3211, 3218, 3221, 3739
Zero-point energy: 712.0 kJ/mol
Entropy at 298.15 K (vibrations below 60 cm^-1 counted as 60): 491.6 J/(mol K)
Rotational constants (GHz): 1.216, 0.312, 0.260

32
C13H16N2O
C 1.1598 -0.8746 3.1558
H 2.9780 1.7140 -1.3073
H 3.4936 0.2190 0.5715
N 1.7369 -1.3486 1.9003
H 0.1285 -0.5674 3.0112
C 0.1610 -0.4167 0.2885
H -3.8629 1.9224 -1.6241
H -2.9334 -1.7831 0.5088
C -2.1224 -1.1407 0.1946
C -0.1373 0.4855 -0.7586
C -3.3636 1.6297 -2.5526
H -1.4852 2.5214 -2.0437
C 1.4918 -0.4825 0.8109
H -1.3733 1.2475 -3.2464
H 3.1622 -2.5166 2.8424
H 1.1860 -1.6800 3.8884
H 1.7216 -0.0199 3.5550
C -0.8788 -1.2609 0.7453
C 3.1233 -1.7254 2.0959
H 3.5391 -2.1041 1.1650
O -3.9122 0.4330 -3.0613
H -3.5569 2.4018 -3.2955
H 3.7481 -0.8951 2.4529
H -3.7759 -0.2101 -2.3548
H 0.6814 1.9465 -2.1370
C 2.4771 0.2710 0.2113
C 2.1800 1.1358 -0.8632
H -0.6775 -2.0137 1.4918
C -1.8658 1.5327 -2.3127
N -2.4359 -0.2358 -0.7703
C -1.4860 0.5484 -1.2345
C 0.8986 1.2668 -1.3273

NC(=O)c1ccccc1O[C@H](N)[C@H]1NC[C@H]2CCCC[C@H]2C[C@@H]1O, C18H27N3O3:

Vibrational wavenumbers, cm⁻¹: 15, 26, 44, 47, 74, 83, 113, 135, 153, 155, 171, 209, 229, 243, 248, 260, 283, 292, 301, 307, 334, 348, 368, 374, 390, 410, 427, 436, 473, 486, 496, 534, 543, 577, 604, 607, 610, 626, 648, 654, 685, 694, 718, 760, 768, 783, 798, 824, 834, 856, 865, 876, 894, 904, 931, 940, 963, 979, 987, 1003, 1008, 1013, 1023, 1045, 1068, 1070, 1073, 1101, 1104, 1107, 1115, 1124, 1130, 1138, 1159, 1165, 1170, 1181, 1196, 1220, 1252, 1255, 1263, 1267, 1276, 1288, 1297, 1311, 1313, 1324, 1328, 1336, 1353, 1363, 1372, 1376, 1381, 1388, 1389, 1390, 1394, 1401, 1415, 1422, 1442, 1465, 1483, 1487, 1489, 1490, 1497, 1503, 1508, 1519, 1521, 1613, 1628, 1644, 1650, 1742, 2987, 2996, 2996, 3013, 3016, 3022, 3026, 3028, 3034, 3038, 3049, 3061, 3068, 3073, 3075, 3082, 3086, 3190, 3206, 3214, 3220, 3493, 3560, 3582, 3595, 3698, 3741
Zero-point energy: 1169.9 kJ/mol
Entropy at 298.15 K (vibrations below 60 cm^-1 counted as 60): 637.8 J/(mol K)
Rotational constants (GHz): 0.353, 0.180, 0.143

51
C18H27N3O3
C -0.0501 2.6825 0.9814
C 1.1642 2.5265 -1.2768
C -1.1938 -2.5128 -0.6501
H 0.4966 3.8993 2.6601
O 0.7416 -3.3783 2.3415
H -3.7278 -4.5941 -1.5020
H 1.6732 3.7561 0.3696
H 2.8980 3.0863 2.4926
H -2.4114 1.1984 -0.6559
H 3.2761 1.9085 0.3234
C 2.3305 1.8022 0.8606
H -0.8004 2.7694 3.0014
H -2.2418 -0.5974 -1.9424
O 1.3355 0.9299 -3.0156
H -0.6636 3.5112 0.6173
C 0.5325 -2.8389 1.2681
H 3.2640 1.3901 2.7642
C 0.1576 2.8736 2.4866
H 0.4685 3.2543 -1.7003
C 1.2903 2.7374 0.2361
H -0.2719 0.5142 0.8068
C -0.7553 0.9256 -1.8027
C 1.1902 1.9212 3.0797
H 1.1857 0.3946 -1.0396
H 1.2035 -1.4856 -0.1329
N -1.4532 1.5129 -0.6738
H -1.0676 -0.5417 -4.0599
C -2.8791 -4.2183 -0.9483
C -1.1499 -0.5412 -2.0226
H -0.8654 -4.9292 1.6729
C -2.2926 -3.0213 -1.3433
N -0.6406 -1.0436 -3.2903
H 2.1402 2.7098 -1.7301
H -1.6876 1.3687 1.3754
H -1.0766 1.4569 -2.7073
H 1.0298 0.0651 -3.3208
H 2.0194 0.7611 0.7453
C -1.2842 -4.4150 0.8203
H -2.8354 -5.8492 0.4490
N 1.3766 -1.9149 0.7558
C -0.6674 -3.2235 0.4422
H 0.8438 0.8870 2.9938
C 0.7633 1.1277 -1.7305
O -0.5971 -1.3234 -0.9786
C 2.5183 2.0700 2.3487
H 2.2120 -1.7183 1.2759
H -0.8651 -2.0246 -3.4021
C -2.3813 -4.9199 0.1394
H -2.7051 -2.4976 -2.1917
H 1.3136 2.1235 4.1446
C -0.8609 1.4249 0.6649